**Enthalpies of homolysis (calculated, gas phase, 298.15 K, ±2 kJ/mol)**

CN(C)C1CCCC1C(C)(C)C

bond,radicals formed,enthalpy of homolysis (kJ/mol)
C-N,C[N]C + CC(C)(C)C1[CH]CCC1,309.0
C-N,[CH3] + C[N]C1CCCC1C(C)(C)C,314.8
C-C,CN(C)C1[CH]CCC1 + C[C](C)C,338.2
C-C,C[C](C)C1CCCC1N(C)C + [CH3],352.7
C-H,CN(C)[C]1CCCC1C(C)(C)C + [H],380.4
C-H,[CH2]N(C)C1CCCC1C(C)(C)C + [H],382.4
C-H,CN(C)C1CCC[C]1C(C)(C)C + [H],389.6
C-H,CN(C)C1C[CH]CC1C(C)(C)C + [H],402.0
C-H,CN(C)C1[CH]CCC1C(C)(C)C + [H],403.7
C-H,CN(C)C1CC[CH]C1C(C)(C)C + [H],404.1
C-H,[CH2]C(C)(C)C1CCCC1N(C)C + [H],426.2

Nc1ccccc1-c1ccccc1

bond,radicals formed,enthalpy of homolysis (kJ/mol)
N-H,[NH]c1ccccc1-c1ccccc1 + [H],380.8
C-N,[NH2] + [c]1ccccc1-c1ccccc1,434.5
C-H,Nc1ccccc1-c1c[c]ccc1 + [H],470.5
C-H,Nc1ccc[c]c1-c1ccccc1 + [H],471.1
C-H,Nc1c[c]ccc1-c1ccccc1 + [H],471.2
C-H,Nc1ccccc1-c1cc[c]cc1 + [H],472.1
C-H,Nc1ccccc1-c1[c]cccc1 + [H],472.5
C-H,Nc1[c]cccc1-c1ccccc1 + [H],472.8
C-H,Nc1cc[c]cc1-c1ccccc1 + [H],475.3
C-C,Nc1[c]cccc1 + [c]1ccccc1,495.1

CN(C)CNC(=O)C(N)Cl

bond,radicals formed,enthalpy of homolysis (kJ/mol)
C-Cl,CN(C)CNC(=O)[CH]N + [Cl],292.0
C-N,C[N]C + [CH2]NC(=O)C(N)Cl,319.2
C-N,[CH3] + C[N]CNC(=O)C(N)Cl,334.1
C-C,CN(C)CN[C]=O + N[CH]Cl,345.1
C-N,CN(C)CNC(=O)[CH]Cl + [NH2],351.8
C-H,CN(C)CNC(=O)[C](N)Cl + [H],356.1
C-N,[CH2]N(C)C + [NH]C(=O)C(N)Cl,385.3
C-H,[CH2]N(C)CNC(=O)C(N)Cl + [H],386.9
C-H,CN(C)[CH]NC(=O)C(N)Cl + [H],394.0
C-N,CN(C)C[NH] + NC(Cl)[C]=O,420.5
N-H,CN(C)CNC(=O)C([NH])Cl + [H],441.2
N-H,CN(C)C[N]C(=O)C(N)Cl + [H],450.1